Distorted molecules, computed positions (Å) and forces (eV/Å, ±0.009). Atoms in the order of the SMILES, hydrogens last

COc1ccc([C@H]2CC[C@@H](CO)C2)cc1

Energy above the relaxed shape: 8.069 eV

atom	x (Å)	y (Å)	z (Å)	Fx (eV/Å)	Fy (eV/Å)	Fz (eV/Å)
C1	-2.771	2.000	4.670	1.044	-1.419	-7.240
O2	-2.252	0.739	3.970	-2.025	-1.397	2.698
C3	-1.609	0.555	2.827	-3.677	16.695	5.455
C4	-1.162	1.664	2.151	-1.279	8.090	-0.812
C5	-0.560	1.798	0.908	-0.090	-2.829	1.533
C6	-0.146	0.593	0.317	-1.541	-3.834	4.781
C7	0.546	0.556	-0.884	2.956	-3.585	-3.747
C8	2.102	-0.207	-0.847	-4.182	0.877	0.136
C9	2.441	-0.424	-2.348	-6.196	7.012	2.806
C10	1.083	-0.818	-2.936	-1.468	1.866	-1.347
C11	0.980	-2.222	-3.444	2.588	-0.274	1.472
O12	1.053	-3.110	-2.312	3.979	-0.045	1.030
C13	-0.139	-0.328	-1.995	3.538	-4.142	2.941
C14	-0.411	-0.730	1.101	-3.515	13.328	3.698
C15	-1.247	-0.450	2.374	6.679	-20.353	-8.974
H16	-1.839	2.425	4.835	0.915	2.176	0.557
H17	-3.535	2.396	3.922	1.254	0.334	1.469
H18	-3.161	1.544	5.446	-2.077	-1.544	3.864
H19	-1.523	2.857	2.514	0.942	-3.680	-0.458
H20	-0.354	2.741	0.472	0.087	0.691	-0.308
H21	0.742	1.512	-1.248	0.259	1.785	-0.814
H22	2.597	0.418	-0.168	1.699	1.081	0.247
H23	1.863	-1.066	-0.228	0.207	-0.730	-0.531
H24	2.836	0.578	-2.678	-0.520	-1.144	-0.204
H25	3.125	-1.048	-2.341	6.376	-6.111	-0.858
H26	0.968	-0.227	-3.840	0.013	0.315	-0.389
H27	1.791	-2.389	-4.250	-1.362	-0.150	1.169
H28	0.023	-2.482	-3.706	-2.183	-0.002	-1.803
H29	2.009	-2.981	-1.917	-2.912	-0.565	-0.995
H30	-0.911	0.146	-2.478	-1.742	0.909	-1.296
H31	-0.514	-1.357	-1.423	0.606	2.756	-1.559
H32	-0.198	-1.552	0.698	1.513	-6.806	-2.604
H33	-1.529	-1.426	2.823	0.115	0.695	0.083

CC#CC=C=CC1CC1

Energy above the relaxed shape: 1.131 eV

atom	x (Å)	y (Å)	z (Å)	Fx (eV/Å)	Fy (eV/Å)	Fz (eV/Å)
C1	4.273	-1.726	0.743	0.012	0.015	0.011
C2	2.819	-1.766	0.629	0.113	0.005	0.005
C3	1.617	-1.784	0.525	-0.198	-0.053	-0.084
C4	0.193	-1.842	0.423	0.278	-0.313	0.037
C5	-0.532	-0.906	-0.152	3.445	-4.206	3.069
C6	-1.220	0.038	-0.496	-3.627	2.346	-8.610
C7	-1.823	1.189	0.008	-0.587	1.892	2.449
C8	-1.923	2.505	-0.721	0.063	-0.131	-0.078
C9	-3.166	1.724	-0.417	0.073	-0.151	-0.110
H10	4.743	-2.021	-0.194	-0.008	0.002	0.011
H11	4.611	-0.721	0.991	0.001	-0.004	-0.007
H12	4.618	-2.401	1.524	-0.004	-0.007	-0.003
H13	-0.303	-2.711	0.842	0.019	-0.029	-0.062
H14	-1.477	-0.048	-1.772	0.640	0.179	3.082
H15	-1.592	1.234	1.062	-0.296	0.593	0.321
H16	-1.579	2.527	-1.743	-0.007	-0.039	-0.036
H17	-1.733	3.405	-0.155	0.027	-0.052	0.013
H18	-3.825	2.091	0.354	0.025	-0.037	0.024
H19	-3.657	1.222	-1.237	0.029	-0.011	-0.029